**Bond lengths and angles, computed (gas phase, atoms numbered as in the SMILES, hydrogens last)**

**CN(C)[C@@]1(B(O)O)CCCCN1**

| bond | length (Å) |
| --- | --- |
| C1-N2 | 1.453 |
| N2-C3 | 1.458 |
| N2-C4 | 1.482 |
| C4-B5 | 1.603 |
| B5-O6 | 1.363 |
| B5-O7 | 1.360 |
| C4-C8 | 1.541 |
| C8-C9 | 1.525 |
| C9-C10 | 1.524 |
| C10-C11 | 1.518 |
| C11-N12 | 1.466 |
| N12-C4 | 1.475 |
| C1-H13 | 1.100 |
| C1-H14 | 1.089 |
| C1-H15 | 1.089 |
| C3-H16 | 1.090 |
| C3-H17 | 1.096 |
| C3-H18 | 1.087 |
| O6-H19 | 0.961 |
| O7-H20 | 0.967 |
| C8-H21 | 1.093 |
| C8-H22 | 1.089 |
| C9-H23 | 1.091 |
| C9-H24 | 1.092 |
| C10-H25 | 1.091 |
| C10-H26 | 1.093 |
| C11-H27 | 1.090 |
| C11-H28 | 1.095 |
| N12-H29 | 1.012 |

| angle | value (degrees) |
| --- | --- |
| C1-N2-C3 | 109.6 |
| C1-N2-C4 | 111.8 |
| C3-N2-C4 | 115.3 |
| N2-C4-B5 | 116.6 |
| N2-C4-C8 | 110.5 |
| N2-C4-N12 | 110.6 |
| B5-C4-C8 | 106.4 |
| B5-C4-N12 | 106.1 |
| C8-C4-N12 | 106.0 |
| C4-B5-O6 | 121.0 |
| C4-B5-O7 | 119.4 |
| O6-B5-O7 | 119.5 |
| C4-C8-C9 | 112.1 |
| C8-C9-C10 | 109.7 |

**O=C(N[C@@H]1CCC[C@@H]2CCC[C@@H]2C1)c1ccccn1**

| bond | length (Å) |
| --- | --- |
| O1=C2 | 1.224 |
| C2-N3 | 1.343 |
| N3-C4 | 1.454 |
| C4-C5 | 1.522 |
| C5-C6 | 1.523 |
| C6-C7 | 1.528 |
| C7-C8 | 1.524 |
| C8-C9 | 1.538 |
| C9-C10 | 1.524 |
| C10-C11 | 1.524 |
| C11-C12 | 1.538 |
| C12-C13 | 1.523 |
| C2-C14 | 1.506 |
| C14:C15 | 1.390 |
| C15:C16 | 1.387 |
| C16:C17 | 1.389 |
| C17:C18 | 1.390 |
| C18:N19 | 1.334 |
| C13-C4 | 1.531 |
| N19:C14 | 1.337 |
| C12-C8 | 1.562 |
| N3-H20 | 1.008 |
| C4-H21 | 1.094 |
| C5-H22 | 1.096 |
| C5-H23 | 1.093 |
| C6-H24 | 1.094 |
| C6-H25 | 1.091 |
| C7-H26 | 1.093 |
| C7-H27 | 1.095 |
| C8-H28 | 1.094 |
| C9-H29 | 1.090 |
| C9-H30 | 1.094 |
| C10-H31 | 1.093 |
| C10-H32 | 1.089 |
| C11-H33 | 1.089 |
| C11-H34 | 1.094 |
| C12-H35 | 1.093 |
| C13-H36 | 1.091 |
| C13-H37 | 1.095 |
| C15-H38 | 1.079 |
| C16-H39 | 1.081 |
| C17-H40 | 1.080 |
| C18-H41 | 1.082 |

| angle | value (degrees) |
| --- | --- |
| O1-C2-N3 | 124.3 |
| O1-C2-C14 | 121.3 |
| N3-C2-C14 | 114.4 |
| C2-N3-C4 | 122.0 |
| N3-C4-C5 | 107.5 |
| N3-C4-C13 | 110.6 |
| C5-C4-C13 | 113.9 |
| C4-C5-C6 | 115.4 |
| C5-C6-C7 | 115.1 |
| C6-C7-C8 | 114.8 |
| C7-C8-C9 | 111.8 |
| C7-C8-C12 | 117.1 |
| C9-C8-C12 | 105.2 |
| C8-C9-C10 | 104.7 |

**COc1ccc2cccc(C(=O)O)c2c1**

| bond | length (Å) |
| --- | --- |
| C1-O2 | 1.417 |
| O2-C3 | 1.355 |
| C3:C4 | 1.415 |
| C4:C5 | 1.363 |
| C5:C6 | 1.420 |
| C6:C7 | 1.411 |
| C7:C8 | 1.371 |
| C8:C9 | 1.402 |
| C9:C10 | 1.383 |
| C10-C11 | 1.484 |
| C11=O12 | 1.209 |
| C11-O13 | 1.353 |
| C10:C14 | 1.433 |
| C14:C15 | 1.421 |
| C15:C3 | 1.374 |
| C14:C6 | 1.423 |
| C1-H16 | 1.091 |
| C1-H17 | 1.091 |
| C1-H18 | 1.084 |
| C4-H19 | 1.080 |
| C5-H20 | 1.082 |
| C7-H21 | 1.082 |
| C8-H22 | 1.080 |
| C9-H23 | 1.078 |
| O13-H24 | 0.965 |
| C15-H25 | 1.074 |

| angle | value (degrees) |
| --- | --- |
| C1-O2-C3 | 116.7 |
| O2-C3-C4 | 114.5 |
| O2-C3-C15 | 124.3 |
| C4-C3-C15 | 121.2 |
| C3-C4-C5 | 119.5 |
| C4-C5-C6 | 121.2 |
| C5-C6-C7 | 120.3 |
| C5-C6-C14 | 119.3 |
| C7-C6-C14 | 120.4 |
| C6-C7-C8 | 120.9 |
| C7-C8-C9 | 119.5 |
| C8-C9-C10 | 121.6 |
| C9-C10-C11 | 118.0 |
| C9-C10-C14 | 120.1 |

**CCC[P@@H]c1ccc([N+](=O)[O-])cc1**

| bond | length (Å) |
| --- | --- |
| C1-C2 | 1.523 |
| C2-C3 | 1.522 |
| C3-P4 | 1.849 |
| P4-C5 | 1.826 |
| C5:C6 | 1.398 |
| C6:C7 | 1.389 |
| C7:C8 | 1.385 |
| C8-N9 | 1.467 |
| N9=O10 | 1.222 |
| N9-O11 | 1.222 |
| C8:C12 | 1.387 |
| C12:C13 | 1.387 |
| C13:C5 | 1.400 |
| C1-H14 | 1.089 |
| C1-H15 | 1.090 |
| C1-H16 | 1.090 |
| C2-H17 | 1.092 |
| C2-H18 | 1.092 |
| C3-H19 | 1.093 |
| C3-H20 | 1.094 |
| P4-H21 | 1.413 |
| C6-H22 | 1.081 |
| C7-H23 | 1.079 |
| C12-H24 | 1.078 |
| C13-H25 | 1.083 |

| angle | value (degrees) |
| --- | --- |
| C1-C2-C3 | 112.0 |
| C2-C3-P4 | 116.7 |
| C3-P4-C5 | 100.4 |
| P4-C5-C6 | 123.0 |
| P4-C5-C13 | 118.3 |
| C6-C5-C13 | 118.7 |
| C5-C6-C7 | 121.0 |
| C6-C7-C8 | 118.5 |
| C7-C8-N9 | 118.9 |
| C7-C8-C12 | 122.3 |
| N9-C8-C12 | 118.8 |
| C8-N9-O10 | 117.6 |
| C8-N9-O11 | 117.6 |
| O10-N9-O11 | 124.8 |

**O/N=C\[C@@H](O)c1cccc(Sc2nnncc2C(F)F)c1**

| bond | length (Å) |
| --- | --- |
| O1-N2 | 1.412 |
| N2=C3 | 1.275 |
| C3-C4 | 1.516 |
| C4-O5 | 1.413 |
| C4-C6 | 1.506 |
| C6:C7 | 1.392 |
| C7:C8 | 1.391 |
| C8:C9 | 1.390 |
| C9:C10 | 1.392 |
| C10-S11 | 1.769 |
| S11-C12 | 1.756 |
| C12:N13 | 1.335 |
| N13:N14 | 1.325 |
| N14:N15 | 1.315 |
| N15:C16 | 1.340 |
| C16:C17 | 1.376 |
| C17-C18 | 1.499 |
| C18-F19 | 1.357 |
| C18-F20 | 1.353 |
| C10:C21 | 1.390 |
| C21:C6 | 1.391 |
| C17:C12 | 1.397 |
| O1-H22 | 0.959 |
| C3-H23 | 1.083 |
| C4-H24 | 1.096 |
| O5-H25 | 0.962 |
| C7-H26 | 1.079 |
| C8-H27 | 1.081 |
| C9-H28 | 1.081 |
| C16-H29 | 1.080 |
| C18-H30 | 1.090 |
| C21-H31 | 1.083 |

| angle | value (degrees) |
| --- | --- |
| O1-N2-C3 | 110.6 |
| N2-C3-C4 | 124.5 |
| C3-C4-O5 | 111.2 |
| C3-C4-C6 | 110.5 |
| O5-C4-C6 | 109.3 |
| C4-C6-C7 | 121.7 |
| C4-C6-C21 | 118.7 |
| C7-C6-C21 | 119.6 |
| C6-C7-C8 | 120.2 |
| C7-C8-C9 | 120.5 |
| C8-C9-C10 | 119.1 |
| C9-C10-S11 | 119.4 |
| C9-C10-C21 | 120.7 |
| S11-C10-C21 | 119.9 |

**C=C(C)c1cc(-c2ccncc2)[nH]n1**

| bond | length (Å) |
| --- | --- |
| C1=C2 | 1.338 |
| C2-C3 | 1.499 |
| C2-C4 | 1.466 |
| C4:C5 | 1.415 |
| C5:C6 | 1.378 |
| C6-C7 | 1.460 |
| C7:C8 | 1.394 |
| C8:C9 | 1.388 |
| C9:N10 | 1.336 |
| N10:C11 | 1.334 |
| C11:C12 | 1.389 |
| C6:N13 | 1.358 |
| N13:N14 | 1.340 |
| N14:C4 | 1.335 |
| C12:C7 | 1.395 |
| C1-H15 | 1.081 |
| C1-H16 | 1.080 |
| C3-H17 | 1.089 |
| C3-H18 | 1.089 |
| C3-H19 | 1.087 |
| C5-H20 | 1.075 |
| C8-H21 | 1.081 |
| C9-H22 | 1.082 |
| C11-H23 | 1.082 |
| C12-H24 | 1.081 |
| N13-H25 | 1.003 |

| angle | value (degrees) |
| --- | --- |
| C1-C2-C3 | 122.3 |
| C1-C2-C4 | 121.1 |
| C3-C2-C4 | 116.6 |
| C2-C4-C5 | 129.5 |
| C2-C4-N14 | 119.8 |
| C5-C4-N14 | 110.8 |
| C4-C5-C6 | 105.3 |
| C5-C6-C7 | 131.7 |
| C5-C6-N13 | 105.8 |
| C7-C6-N13 | 122.5 |
| C6-C7-C8 | 120.9 |
| C6-C7-C12 | 121.7 |
| C8-C7-C12 | 117.3 |
| C7-C8-C9 | 119.0 |